Computed tautomers (isolated molecules, 298.15 K, ±1.6 kJ/mol):

tautomer A: tautomer B | ΔH (A to B) (kJ/mol) | ΔG (A to B) (kJ/mol)
- CC=CC(=O)CS: CC=CC(O)C=S | 64 | 67
- CC=CC(=O)CS: C=CCC(O)C=S | 70 | 73
- CC=CC(=O)CS: C=CCC(=O)CS | 18 | 18
- CC=CC(=O)CS: C=CCC(O)=CS | 41 | 43
- CCC(=O)C=CCCl: CC=C(O)C=CCCl | 35 | 34
- CCC(=O)C=CCN: CC=C(O)C=CCN | 29 | 33
- CCC(=O)C=CCOC: CC=C(O)C=CCOC | 38 | 42
- CCC(=O)C=CCS: CC=C(O)C=CCS | 37 | 36
- CCC=CC(=O)CBr: CC=CC=C(O)CBr | 20 | 21
- CCC=CC(=O)CBr: CCC=CC(O)=CBr | 25 | 27
- CCC=CC(=O)CBr: CC=CCC(=O)CBr | 6 | 5
- CCC=CC(=O)CBr: CC=CCC(O)=CBr | 35 | 35
- CCC=CC(=O)CCO: CC=CCC(=O)CCO | 9 | 8
- CCC=CC(=O)CCO: CC=CCC(O)=CCO | 49 | 49
- CCC=CC(=O)CCO: CC=CC=C(O)CCO | 38 | 37
- CCC=CC(=O)CCO: CCC=CC(O)=CCO | 38 | 39
- CCC=CC(=O)CO: CCC=CC(O)C=O | 28 | 27
- CCC=CC(=O)CO: CC=CCC(O)=CO | 54 | 52
- CCC=CC(=O)CO: CCC=CC(O)=CO | 35 | 34
- CCC=CC(=O)CO: CC=CCC(=O)CO | 8 | 6
- CCC=CC(=O)COC: CC=CC=C(O)COC | 28 | 29
- CCC=CC(=O)COC: CC=CCC(O)=COC | 34 | 32
- CCC=CC(=O)COC: CCC=CC(O)=COC | 22 | 22
- CCC=CC(=O)COC: CC=CCC(=O)COC | 5 | 3
- CCC=CC(=O)CSC: CC=CCC(=O)CSC | 6 | 5
- CCC=CC(=O)CSC: CCC=CC(O)=CSC | 21 | 21
- CCC=CC(=O)CSC: CC=CC=C(O)CSC | 28 | 29
- CCC=CC(=O)CSC: CC=CCC(O)=CSC | 32 | 31
- CCCC(=O)C=CCN: CCC=C(O)C=CCN | 40 | 40
- CCCC(=O)C=CCS: CCC=C(O)C=CCS | 37 | 36